**Bond dissociation enthalpy by substituent (computed, isolated molecules, 298.15 K, machine-learned potential, ±2 kJ/mol)**

substituent: molecule, product, bond dissociation enthalpy (kJ/mol)
fluoro: COc1cccc(OCF)c1, COc1c[c]ccc1 + [O]CF, 412.0
acetoxy: COc1cccc(OCOC(C)=O)c1, COc1c[c]ccc1 + CC(=O)OC[O], 417.4
hydroxy: COc1cccc(OCO)c1, COc1c[c]ccc1 + [O]CO, 417.5
chloro: COc1cccc(OCCl)c1, COc1c[c]ccc1 + [O]CCl, 418.3
mercapto: COc1cccc(OCS)c1, COc1c[c]ccc1 + [O]CS, 419.8
methoxy: COCOc1cccc(OC)c1, COC[O] + COc1c[c]ccc1, 420.0
amino: COc1cccc(OCN)c1, COc1c[c]ccc1 + NC[O], 423.8
nitro: COc1cccc(OC[N+](=O)[O-])c1, COc1c[c]ccc1 + [O]C[N+](=O)[O-], 424.2
dimethylamino: COc1cccc(OCN(C)C)c1, COc1c[c]ccc1 + CN(C)C[O], 424.3
cyclopropyl: COc1cccc(OCC2CC2)c1, COc1c[c]ccc1 + [O]CC1CC1, 424.7
tert-butyl: COc1cccc(OCC(C)(C)C)c1, COc1c[c]ccc1 + CC(C)(C)C[O], 425.1
carboxy: COc1cccc(OCC(=O)O)c1, COc1c[c]ccc1 + [O]CC(=O)O, 425.1
formyl: COc1cccc(OCC=O)c1, COc1c[c]ccc1 + [O]CC=O, 425.3
trifluoromethyl: COc1cccc(OCC(F)(F)F)c1, COc1c[c]ccc1 + [O]CC(F)(F)F, 426.6
isopropyl: COc1cccc(OCC(C)C)c1, COc1c[c]ccc1 + CC(C)C[O], 426.7
ethyl: CCCOc1cccc(OC)c1, CCC[O] + COc1c[c]ccc1, 427.0
methyl: CCOc1cccc(OC)c1, CC[O] + COc1c[c]ccc1, 427.2
benzyl: COc1cccc(OCCc2ccccc2)c1, COc1c[c]ccc1 + [O]CCc1ccccc1, 427.3
hydroxymethyl: COc1cccc(OCCO)c1, COc1c[c]ccc1 + [O]CCO, 427.9
cyano: COc1cccc(OCC#N)c1, COc1c[c]ccc1 + N#CC[O], 429.5